Distorted molecules, computed positions (Å) and forces (eV/Å, ±0.009). Atoms in the order of the SMILES, hydrogens last

CCCC(=O)N(C)Cc1ccc(Cl)cc1

Energy above the relaxed shape: 5.907 eV

{"atoms": ["C", "C", "C", "C", "O", "N", "C", "C", "C", "C", "C", "C", "Cl", "C", "C", "H", "H", "H", "H", "H", "H", "H", "H", "H", "H", "H", "H", "H", "H", "H", "H"],
 "positions": [[-2.341, 0.463, 3.831], [-1.911, 1.504, 2.802], [-1.798, 0.843, 1.365], [-0.719, 0.036, 1.084], [0.205, 0.031, 1.982], [-0.693, -0.66, -0.1], [-1.705, -0.471, -1.19], [0.401, -1.625, -0.301], [1.548, -0.943, -1.229], [1.626, -1.183, -2.581], [2.542, -0.762, -3.465], [3.279, 0.441, -2.931], [4.54, 1.05, -3.913], [3.224, 0.628, -1.563], [2.308, 0.245, -0.83], [-3.057, 0.01, 3.643], [-2.244, 0.605, 4.87], [-1.545, -0.458, 3.78], [-2.643, 2.396, 2.798], [-0.955, 1.808, 3.189], [-2.742, 0.592, 1.032], [-1.856, 1.843, 0.578], [-1.265, -0.191, -2.134], [-2.286, -1.367, -1.261], [-2.453, 0.408, -0.881], [0.737, -1.861, 0.69], [-0.029, -2.462, -0.984], [1.015, -2.087, -2.95], [2.632, -0.998, -4.507], [3.843, 1.394, -1.277], [2.058, 0.47, 0.153]],
 "forces": [[13.569, 3.039, 1.577], [-0.986, -0.142, 0.208], [-3.054, 7.869, 0.331], [4.872, -1.847, 1.322], [-1.558, -1.019, -3.045], [-0.08, 0.167, 0.035], [-0.892, 2.126, 2.306], [0.044, 1.251, -3.584], [-1.074, 2.131, 1.055], [-2.679, -5.444, -0.093], [2.477, 5.691, 0.6], [-0.664, -5.318, -2.053], [0.216, 0.529, 0.005], [5.595, 4.731, -5.945], [-7.965, -7.354, 4.889], [-12.51, -6.774, -3.084], [-0.196, 1.322, 1.135], [-1.292, 2.096, -0.265], [1.162, -1.382, -0.239], [0.464, 0.645, -0.594], [-2.079, -1.694, -0.156], [1.054, -2.2, 1.821], [0.404, -0.08, -0.159], [-0.317, -0.543, -0.303], [1.799, -2.046, -0.806], [0.401, -0.577, 0.147], [0.833, 0.973, 1.675], [0.618, 1.286, 0.516], [-0.169, -0.323, -0.131], [1.538, 1.764, 1.082], [0.467, 1.123, 1.75]]}

N#Cc1ccc(C[C@H](N=O)[N+](=O)[O-])cc1

Energy above the relaxed shape: 0.885 eV

{"atoms": ["N", "C", "C", "C", "C", "C", "C", "C", "N", "O", "N", "O", "O", "C", "C", "H", "H", "H", "H", "H", "H", "H"],
 "positions": [[3.542, 3.916, 0.264], [2.736, 3.146, 0.106], [1.702, 2.184, -0.113], [0.638, 2.087, 0.89], [-0.341, 1.198, 0.633], [-0.332, 0.332, -0.396], [-1.421, -0.691, -0.619], [-0.969, -2.1, -0.087], [-2.044, -3.135, -0.513], [-2.497, -3.68, 0.394], [-0.768, -2.125, 1.42], [-1.603, -1.457, 2.042], [0.027, -2.812, 1.86], [0.706, 0.446, -1.36], [1.724, 1.358, -1.16], [0.585, 2.764, 1.707], [-1.169, 1.123, 1.384], [-1.585, -0.853, -1.669], [-2.313, -0.444, -0.12], [-0.018, -2.402, -0.52], [0.756, -0.247, -2.185], [2.548, 1.384, -1.864]],
 "forces": [[2.852, 2.714, 0.596], [-2.628, -2.542, -0.655], [-1.283, 1.54, 3.979], [2.426, 0.924, -2.481], [-2.424, -0.005, 3.279], [0.571, -1.173, -3.295], [1.849, -1.521, 0.52], [0.109, 1.204, -0.418], [2.087, 2.278, -2.099], [-1.918, -2.237, 2.74], [-5.453, 3.819, -2.976], [0.299, -0.018, 0.057], [4.665, -3.818, 2.43], [-0.869, -0.738, 1.105], [0.432, -1.369, -2.293], [0.161, 0.339, 0.481], [0.737, 0.038, -0.803], [-0.217, 0.114, -0.457], [-1.156, 0.422, 0.505], [-0.056, -0.142, -0.1], [-0.083, 0.027, -0.159], [-0.099, 0.144, 0.041]]}

CC(=O)OC[C@H](O)[C@@H](O)OC(C)=O

Energy above the relaxed shape: 2.020 eV

{"atoms": ["C", "C", "O", "O", "C", "C", "O", "C", "O", "O", "C", "C", "O", "H", "H", "H", "H", "H", "H", "H", "H", "H", "H", "H", "H"],
 "positions": [[-3.921, 1.319, -1.751], [-2.494, 0.839, -1.492], [-1.809, 0.431, -2.385], [-2.239, 0.73, -0.226], [-1.002, 0.051, 0.217], [0.169, 1.065, 0.116], [0.716, 1.135, -1.242], [1.373, 0.547, 0.979], [0.911, 0.665, 2.274], [1.562, -0.839, 0.547], [2.625, -1.352, 1.091], [2.803, -2.725, 0.696], [3.368, -0.795, 1.967], [-4.609, 0.813, -1.186], [-3.927, 2.464, -1.325], [-4.094, 1.336, -2.876], [-1.197, -0.152, 1.232], [-0.925, -0.758, -0.336], [-0.055, 2.002, 0.437], [-0.05, 0.875, -1.835], [2.268, 1.159, 0.747], [1.779, 0.367, 2.793], [2.749, -2.783, -0.497], [2.078, -3.377, 1.063], [3.866, -3.106, 1.099]],
 "forces": [[2.532, 4.649, -1.377], [-2.53, -0.824, -0.847], [1.514, -0.063, -0.853], [0.534, 0.151, 1.924], [-0.578, 5.73, 1.177], [2.537, -4.302, -2.204], [-2.033, -0.386, 0.226], [-2.439, 1.331, -1.605], [3.83, -1.552, 1.673], [-0.276, 2.029, 0.423], [2.535, 0.968, 3.696], [4.239, -1.686, -2.876], [-2.49, -0.937, -2.657], [-1.671, -1.406, 1.141], [-0.216, -2.624, -1.184], [0.046, -0.1, 1.746], [-0.184, -0.351, 1.095], [0.934, -3.822, -2.588], [-1.068, 2.59, 1.068], [1.29, 0.405, 0.661], [-0.324, -0.745, 0.231], [-2.664, 0.932, -0.986], [0.271, -0.027, 2.587], [-1.363, -0.817, 0.672], [-2.429, 0.857, -1.145]]}

CC(=O)Oc1ccnc(C)n1

Energy above the relaxed shape: 1.817 eV

{"atoms": ["C", "C", "O", "O", "C", "C", "C", "N", "C", "C", "N", "H", "H", "H", "H", "H", "H", "H", "H"],
 "positions": [[0.223, 2.738, 2.509], [0.684, 1.495, 1.816], [1.734, 0.943, 1.972], [-0.281, 1.077, 0.94], [-0.013, -0.094, 0.455], [0.411, -1.244, 0.749], [0.437, -2.324, -0.115], [0.004, -2.265, -1.377], [-0.465, -1.084, -1.782], [-0.927, -0.974, -3.199], [-0.536, 0.024, -1.032], [0.07, 3.523, 1.772], [-0.732, 2.554, 2.996], [0.968, 3.042, 3.233], [0.771, -1.309, 1.761], [0.819, -3.281, 0.217], [-1.642, -0.163, -3.301], [-0.073, -0.762, -3.842], [-1.364, -1.914, -3.524]],
 "forces": [[0.1, -0.001, -0.011], [0.214, 1.213, 0.969], [-0.247, -0.023, -0.073], [0.734, 1.073, 2.378], [-4.827, 2.772, -10.893], [2.505, -3.574, 4.448], [-0.548, -0.548, -2.144], [0.911, -1.396, 1.479], [-0.337, 2.389, 1.021], [-0.002, -0.005, -0.063], [1.174, -1.146, 2.567], [-0.01, 0.027, -0.02], [0.006, -0.014, -0.006], [0.008, 0.034, 0.01], [0.334, -0.835, 0.28], [-0.006, 0.063, 0.049], [0.012, -0.006, 0.004], [-0.002, -0.022, -0.001], [-0.017, -0.003, 0.006]]}